# Computed electron affinities of radicals (gas phase, 298.15 K, ±0.5 kcal/mol)

radical	anion	electron affinity (kcal/mol)
[CH2]C(=O)OC(C)(O)C#N	[CH2-]C(=O)OC(C)(O)C#N	60.9